Electron affinities of radicals (computed, isolated molecules, 298.15 K, ±2 kJ/mol)

| radical | anion | electron affinity (kJ/mol) |
| --- | --- | --- |
| COc1nc(C[NH])c[nH]1 | COc1nc(C[NH-])c[nH]1 | 73 |
| NC(=O)[C](Cl)Cl | NC(=O)[C-](Cl)Cl | 189 |
| [NH]c1ccc(COC(=O)C=CO)cc1 | [NH-]c1ccc(COC(=O)C=CO)cc1 | 195 |
| COC1=NC(CN)=C[N]1 | COc1nc(CN)c[n-]1 | 224 |
| Nc1ccc(COC(=O)C=C[O])cc1 | Nc1ccc(COC(=O)C=C[O-])cc1 | 279 |
| N#C[C](C=O)CCF | N#C[C-](C=O)CCF | 299 |
| [NH]C(=O)C(Cl)Cl | [NH-]C(=O)C(Cl)Cl | 337 |